Dissociation curves (computed, gas phase, molecules kept rigid in the shapes that they have in contact, zero with the same shapes far apart, ±0.4 kJ/mol)

**C=C=CP(C)C and CS (methanethiol), P···S**

distance (Å)	interaction energy (kJ/mol)
3.22	-10
3.42	-15
3.62	-16
3.82	-16
4.02	-14
4.32	-11
4.62	-8
5.12	-5
5.62	-3
6.62	-1
7.62	-1
9.62	0

**CN(C=O)CN and CN(C)C (trimethylamine), H···N**

distance (Å)	interaction energy (kJ/mol)
1.73	-12
1.93	-24
2.13	-27
2.33	-26
2.53	-23
2.83	-18
3.13	-13
3.63	-8
4.13	-5
5.13	-2
6.13	-1
8.13	-1

**c1ccoc1 (furan) and [SiH4], C···Si**

distance (Å)	interaction energy (kJ/mol)
3.19	-4
3.39	-8
3.59	-9
3.79	-9
3.99	-8
4.29	-6
4.59	-4
5.09	-2
5.59	-1
6.59	-1
7.59	0
9.59	0

**O=COCCS and CC (ethane), S···C**

distance (Å)	interaction energy (kJ/mol)
3.62	-6
3.82	-10
4.02	-11
4.22	-10
4.42	-9
4.72	-7
5.02	-5
5.52	-3
6.02	-2
7.02	-1
8.02	0
10.02	0

**CC(=O)Br and F (hydrogen fluoride), O···H**

distance (Å)	interaction energy (kJ/mol)
1.38	-3
1.58	-25
1.78	-29
1.98	-27
2.18	-23
2.48	-16
2.78	-12
3.28	-6
3.78	-4
4.78	-1
5.78	0
7.78	0

**N (ammonia) and ClC(Cl)Cl (chloroform), N···H**

distance (Å)	interaction energy (kJ/mol)
1.78	-10
1.98	-20
2.18	-22
2.38	-21
2.58	-19
2.88	-15
3.18	-11
3.68	-7
4.18	-4
5.18	-2
6.18	-1
8.18	0